Deprotonation enthalpies (computed, gas phase, 298.15 K, machine-learned potential, ±0.6 kcal/mol):

CC#CC1C(=O)OCC1C(N)=O:

ion formed                 atom  deprotonation enthalpy (kcal/mol)
CC#C[C-]1C(=O)OCC1C(N)=O   C     343.0
CC#CC1C(=O)OCC1C([NH-])=O  N     346.3
CC#CC1C(=O)OC[C-]1C(N)=O   C     358.9

NCCC(=O)C=C(O)c1ccco1:

ion formed                 atom  deprotonation enthalpy (kcal/mol)
NCCC(=O)C=C([O-])c1ccco1   O     339.4
NC[CH-]C(=O)C=C(O)c1ccco1  C     349.3
[NH-]CCC(=O)C=C(O)c1ccco1  N     387.5

CC(=O)COC(=O)C=CBr:

ion formed               atom  deprotonation enthalpy (kcal/mol)
CC(=O)[CH-]OC(=O)C=CBr   C     354.1
[CH2-]C(=O)COC(=O)C=CBr  C     358.2

O=C(CO)c1cccc(C2CC2)c1:

ion formed                  atom  deprotonation enthalpy (kcal/mol)
O=C([CH-]O)c1cccc(C2CC2)c1  C     354.1
O=C(C[O-])c1cccc(C2CC2)c1   O     365.3

CC(=O)OC1CC(N(C)C)OC1=O:

ion formed                    atom  deprotonation enthalpy (kcal/mol)
CC(=O)O[C-]1CC(N(C)C)OC1=O    C     361.5
[CH2-]C(=O)OC1CC(N(C)C)OC1=O  C     362.4